**Geometry, calculated (gas phase, Å, at the energy minimum)**

CC(C)C/C=C\c1cccc(S)c1, C12H16S:

29
C12H16S
C -0.0333 2.9052 0.0897
C -0.0607 2.3312 -1.3208
C -1.3946 2.6218 -1.9947
C 0.2037 0.8227 -1.3025
C 1.5665 0.4896 -0.7798
C 1.8948 -0.4275 0.1398
C 0.9871 -1.3704 0.8148
C 1.1543 -1.6266 2.1787
C 0.3039 -2.5032 2.8386
C -0.7163 -3.1492 2.1516
C -0.8762 -2.9216 0.7854
S -2.1709 -3.7863 -0.0442
C -0.0237 -2.0414 0.1233
H -0.8123 2.4425 0.6990
H 0.9230 2.7222 0.5785
H -0.2105 3.9805 0.0772
H 0.7342 2.8060 -1.9055
H -1.5948 3.6927 -2.0254
H -1.4137 2.2435 -3.0169
H -2.2090 2.1462 -1.4448
H -0.5672 0.3381 -0.6995
H 0.0985 0.4379 -2.3226
H 2.3734 1.1031 -1.1695
H 2.9306 -0.4749 0.4571
H 1.9452 -1.1250 2.7197
H 0.4335 -2.6867 3.8957
H -1.3772 -3.8311 2.6687
H -1.9625 -3.2490 -1.2496
H -0.1258 -1.8903 -0.9422

Rotational constants (GHz): 0.989, 0.370, 0.306

O=C(Nc1snnc1Br)C1([N+](=O)[O-])CCCC1, C8H9BrN4O3S:

26
C8H9BrN4O3S
O -0.1163 -0.4090 2.0079
C 0.0290 0.1851 0.9571
N -0.1470 1.5308 0.8662
C -0.4870 2.2904 1.9648
S -0.7429 1.7418 3.5530
N -1.0836 3.2911 4.1057
N -1.0169 4.1792 3.1703
C -0.6869 3.6490 1.9690
Br -0.5267 4.7242 0.4545
C 0.3350 -0.5789 -0.3328
N 1.2131 0.2584 -1.2632
O 2.3180 -0.1538 -1.5491
O 0.7292 1.3022 -1.6962
C 0.9737 -1.9368 -0.0919
C 0.6492 -2.7666 -1.3495
C -0.4591 -1.9915 -2.0989
C -0.9399 -0.9243 -1.1139
H -0.0505 1.9905 -0.0312
H 2.0357 -1.8569 0.1172
H 0.4864 -2.3450 0.7900
H 0.3163 -3.7630 -1.0680
H 1.5296 -2.8813 -1.9767
H -1.2742 -2.6315 -2.4272
H -0.0498 -1.5091 -2.9869
H -1.3919 -0.0513 -1.5779
H -1.6425 -1.3436 -0.3925

Rotational constants (GHz): 0.588, 0.206, 0.165

NN1CCO[C@H](O)C1, C4H10N2O2:

18
C4H10N2O2
N 1.0946 -0.8780 -1.7953
N 0.6467 -0.3007 -0.5739
C -0.0066 0.9905 -0.7646
C -0.4387 1.5369 0.5841
O -1.2634 0.6153 1.2749
C -0.6400 -0.6443 1.4213
O 0.5036 -0.5828 2.2232
C -0.2961 -1.2146 0.0544
H 0.3953 -0.7253 -2.5229
H 1.9310 -0.3825 -2.0754
H -0.8817 0.8807 -1.4247
H 0.6988 1.6778 -1.2327
H -1.0286 2.4412 0.4575
H 0.4416 1.7762 1.1861
H -1.3698 -1.2598 1.9397
H 1.2475 -0.4228 1.6314
H 0.1801 -2.1862 0.1566
H -1.2145 -1.3217 -0.5397

Rotational constants (GHz): 3.277, 1.901, 1.473